Calculated bonds broken and formed (gas phase, 298.15 K, bond dissociation enthalpies in kJ/mol, from a machine-learned potential, ±1.8 kJ/mol)

C=NCN(C)C + chloromethane, CCl -> CCN(C)C + C=NCl; broken C-N in C=NCN(C)C 279, C-Cl in chloromethane, CCl 350; formed C-C in CCN(C)C 340, N-Cl in C=NCl 220; ΔH 629 - 560 = 69 kJ/mol

C=NCO + hydrogen, [H][H] -> C=N + methanol, CO; broken N-C in C=NCO 304, H-H in hydrogen, [H][H] 435; formed N-H in C=N 367, C-H in methanol, CO 402; ΔH 739 - 769 = -30 kJ/mol